Bond strengths (computed, gas phase, 298.15 K, ±0.5 kcal/mol)

**COC(=O)c1ccc(C#N)cn1**

bond	radicals formed	bond dissociation enthalpy (kcal/mol)
C-O	[CH3] + N#Cc1ccc(C([O])=O)nc1	88.9
C-O	C[O] + N#Cc1ccc([C]=O)nc1	101.5
C-C	CO[C]=O + N#Cc1cc[c]nc1	100.2
C-C	COC(=O)c1cc[c]cn1 + [C]#N	132.3
C-H	[CH2]OC(=O)c1ccc(C#N)cn1 + [H]	99.4
C-H	COC(=O)c1[c]cc(C#N)cn1 + [H]	115.6
C-H	COC(=O)c1c[c]c(C#N)cn1 + [H]	114.2
C-H	COC(=O)c1ccc(C#N)[c]n1 + [H]	108.8

**CC(CC1CC1)C(=O)O**

bond	radicals formed	bond dissociation enthalpy (kcal/mol)
C-C	[CH3] + O=C(O)[CH]CC1CC1	83.1
C-C	C[CH]C(=O)O + [CH2]C1CC1	79.4
C-C	[CH2]C(C)C(=O)O + [CH]1CC1	99.3
C-C	C[CH]CC1CC1 + O=[C]O	91.7
C-O	CC([C]=O)CC1CC1 + [OH]	109.1
C-H	[CH2]C(CC1CC1)C(=O)O + [H]	102.3
C-H	C[C](CC1CC1)C(=O)O + [H]	90.7
C-H	CC([CH]C1CC1)C(=O)O + [H]	97.9
C-H	CC(C[C]1CC1)C(=O)O + [H]	106.1
C-H	CC(CC1[CH]C1)C(=O)O + [H]	109.0
O-H	CC(CC1CC1)C([O])=O + [H]	109.1

**O=CC1CCC(F)C1**

bond	radicals formed	bond dissociation enthalpy (kcal/mol)
C-C	[CH]=O + FC1C[CH]CC1	81.2
C-F	O=CC1C[CH]CC1 + [F]	113.6
C-H	O=[C]C1CCC(F)C1 + [H]	89.7
C-H	O=C[C]1CCC(F)C1 + [H]	86.9
C-H	O=CC1[CH]CC(F)C1 + [H]	97.9
C-H	O=CC1C[CH]C(F)C1 + [H]	98.9
C-H	O=CC1CC[C](F)C1 + [H]	99.7
C-H	O=CC1[CH]C(F)CC1 + [H]	99.2

**COc1ccc(C(C)=C=O)cc1**

bond	radicals formed	bond dissociation enthalpy (kcal/mol)
C-O	[CH3] + CC(=C=O)c1ccc([O])cc1	60.1
C-O	C[O] + CC(=C=O)c1cc[c]cc1	101.8
C-C	COc1cc[c]cc1 + C[C]=C=O	105.5
C-C	COc1ccc([C]=C=O)cc1 + [CH3]	82.0
C-H	[CH2]Oc1ccc(C(C)=C=O)cc1 + [H]	97.4
C-H	COc1[c]cc(C(C)=C=O)cc1 + [H]	112.6
C-H	COc1c[c]c(C(C)=C=O)cc1 + [H]	112.4
C-H	[CH2]C(=C=O)c1ccc(OC)cc1 + [H]	91.0

**CC(CC(F)(F)F)c1cccc(B(O)O)c1**

bond	radicals formed	bond dissociation enthalpy (kcal/mol)
C-C	[CH3] + OB(O)c1cccc([CH]CC(F)(F)F)c1	77.1
C-C	C[CH]c1cccc(B(O)O)c1 + [CH2]C(F)(F)F	78.7
C-C	[CH2]C(C)c1cccc(B(O)O)c1 + F[C](F)F	100.3
C-F	CC(C[C](F)F)c1cccc(B(O)O)c1 + [F]	126.7
C-C	C[CH]CC(F)(F)F + OB(O)c1c[c]ccc1	99.9
C-B	CC(CC(F)(F)F)c1c[c]ccc1 + O[B]O	117.3
B-O	CC(CC(F)(F)F)c1cccc([B]O)c1 + [OH]	148.1
C-H	[CH2]C(CC(F)(F)F)c1cccc(B(O)O)c1 + [H]	101.8
C-H	C[C](CC(F)(F)F)c1cccc(B(O)O)c1 + [H]	86.7
C-H	CC([CH]C(F)(F)F)c1cccc(B(O)O)c1 + [H]	101.6
C-H	CC(CC(F)(F)F)c1[c]ccc(B(O)O)c1 + [H]	111.8
C-H	CC(CC(F)(F)F)c1c[c]cc(B(O)O)c1 + [H]	112.5
C-H	CC(CC(F)(F)F)c1cc[c]c(B(O)O)c1 + [H]	110.6
O-H	CC(CC(F)(F)F)c1cccc(B([O])O)c1 + [H]	114.7
C-H	CC(CC(F)(F)F)c1[c]c(B(O)O)ccc1 + [H]	112.9

**CC(CCl)CCc1ccccc1**

bond	radicals formed	bond dissociation enthalpy (kcal/mol)
C-C	[CH3] + ClC[CH]CCc1ccccc1	88.3
C-C	C[CH]CCc1ccccc1 + [CH2]Cl	88.0
C-Cl	[CH2]C(C)CCc1ccccc1 + [Cl]	85.7
C-C	C[CH]CCl + [CH2]Cc1ccccc1	87.7
C-C	[CH2]C(C)CCl + [CH2]c1ccccc1	77.9
C-C	[CH2]CC(C)CCl + [c]1ccccc1	102.9
C-H	[CH2]C(CCl)CCc1ccccc1 + [H]	101.9
C-H	C[C](CCl)CCc1ccccc1 + [H]	94.9
C-H	CC([CH]Cl)CCc1ccccc1 + [H]	97.6
C-H	CC([CH]Cc1ccccc1)CCl + [H]	99.2
C-H	CC(CCl)C[CH]c1ccccc1 + [H]	87.8
C-H	CC(CCl)CCc1[c]cccc1 + [H]	112.3
C-H	CC(CCl)CCc1c[c]ccc1 + [H]	112.5
C-H	CC(CCl)CCc1cc[c]cc1 + [H]	113.0